## Conformers, computed (isolated molecules, atoms numbered as in the SMILES, hydrogens last, from a machine-learned potential, ±0.004 eV)

### COC(=O)[C@]1(S)C[C@H](S)C[C@@H]2[C@H]1[C@H](OC[C@H]1CCCN1)C[C@@H]2OC

conformer	shape	energy above the lowest (eV)
1	C1-O2-C3-O4 4°; O2-C3-C5-S6 -109°; C3-C5-S6-H28 -43°; C7-C8-S9-H32 47°; C12-C13-O14-C15 164°; C3 on C5 axial; S6 on C5 equatorial; S9 on C8 axial; C22 on C11 equatorial; C13 on C12 axial	0.000
2	C1-O2-C3-O4 3°; O2-C3-C5-S6 89°; C3-C5-S6-H28 52°; C7-C8-S9-H32 -65°; C12-C13-O14-C15 -169°	0.121
3	C1-O2-C3-O4 -1°; O2-C3-C5-S6 174°; C3-C5-S6-H28 13°; C7-C8-S9-H32 64°; C12-C13-O14-C15 149°; C3 on C5 equatorial; S6 on C5 axial; S9 on C8 equatorial; C22 on C11 axial; C13 on C12 equatorial	0.148
4	C1-O2-C3-O4 -2°; O2-C3-C5-S6 -100°; C3-C5-S6-H28 -57°; C7-C8-S9-H32 54°; C12-C13-O14-C15 159°	0.181
5	C1-O2-C3-O4 2°; O2-C3-C5-S6 90°; C3-C5-S6-H28 49°; C7-C8-S9-H32 169°; C12-C13-O14-C15 158°	0.183

### COC(=O)[C@]1(S)C[C@H](S)C[C@@H]2[C@@H]1[C@H](OC[C@H]1CCCN1)C[C@@H]2OC

conformer	shape	energy above the lowest (eV)
1	C1-O2-C3-O4 -3°; O2-C3-C5-S6 74°; C3-C5-S6-H28 -62°; C7-C8-S9-H32 -177°; C12-C13-O14-C15 165°; C3 on C5 axial; S6 on C5 equatorial; S9 on C8 axial; C22 on C11 equatorial; C13 on C12 equatorial	0.000
2	C1-O2-C3-O4 3°; O2-C3-C5-S6 -110°; C3-C5-S6-H28 -53°; C7-C8-S9-H32 43°; C12-C13-O14-C15 126°; C3 on C5 axial; S6 on C5 equatorial; S9 on C8 axial; C22 on C11 equatorial; C13 on C12 equatorial	0.077
3	C1-O2-C3-O4 2°; O2-C3-C5-S6 -22°; C3-C5-S6-H28 -62°; C7-C8-S9-H32 67°; C12-C13-O14-C15 165°	0.114
4	C1-O2-C3-O4 1°; O2-C3-C5-S6 -31°; C3-C5-S6-H28 74°; C7-C8-S9-H32 -63°; C12-C13-O14-C15 164°	0.140
5	C1-O2-C3-O4 0°; O2-C3-C5-S6 -25°; C3-C5-S6-H28 64°; C7-C8-S9-H32 67°; C12-C13-O14-C15 -80°	0.239

### C=C[C@H](S/C=C/C(C)(C)C)C1CC1

conformer	shape	energy above the lowest (eV)
1	C1-C2-C3-S4 -114°; C2-C3-S4-C5 60°; C3-S4-C5-C6 138°; C5-C6-C7-C8 -119°; C2-C3-C11-C12 -86°	0.000
2	C1-C2-C3-S4 122°; C2-C3-S4-C5 -65°; C3-S4-C5-C6 -142°; C5-C6-C7-C8 -4°; C2-C3-C11-C12 -152°	0.011
3	C1-C2-C3-S4 -117°; C2-C3-S4-C5 57°; C3-S4-C5-C6 -150°; C5-C6-C7-C8 116°; C2-C3-C11-C12 -158°	0.017
4	C1-C2-C3-S4 124°; C2-C3-S4-C5 163°; C3-S4-C5-C6 139°; C5-C6-C7-C8 -118°; C2-C3-C11-C12 -151°	0.047
5	C1-C2-C3-S4 -117°; C2-C3-S4-C5 -75°; C3-S4-C5-C6 124°; C5-C6-C7-C8 123°; C2-C3-C11-C12 -160°	0.084

### NCCC(=O)OCCC(=O)O

conformer	shape	energy above the lowest (eV)
1	H12-N1-C2-C3 169°; N1-C2-C3-C4 66°; C2-C3-C4-O5 0°; C3-C4-O6-C7 -180°; C4-O6-C7-C8 -81°	0.000
2	H12-N1-C2-C3 170°; N1-C2-C3-C4 66°; C2-C3-C4-O5 1°; C3-C4-O6-C7 179°; C4-O6-C7-C8 178°	0.022
3	H12-N1-C2-C3 58°; N1-C2-C3-C4 64°; C2-C3-C4-O5 4°; C3-C4-O6-C7 -177°; C4-O6-C7-C8 175°	0.030
4	H12-N1-C2-C3 -58°; N1-C2-C3-C4 -64°; C2-C3-C4-O5 -7°; C3-C4-O6-C7 180°; C4-O6-C7-C8 -80°	0.032
5	H12-N1-C2-C3 58°; N1-C2-C3-C4 64°; C2-C3-C4-O5 6°; C3-C4-O6-C7 -179°; C4-O6-C7-C8 -81°	0.033

### CC#CC=C=CCS

conformer	shape	energy above the lowest (eV)
1	C5-C6-C7-S8 117°; C6-C7-S8-H16 -60°	0.000
2	C5-C6-C7-S8 -119°; C6-C7-S8-H16 60°	0.004
3	C5-C6-C7-S8 -114°; C6-C7-S8-H16 -65°	0.046
4	C5-C6-C7-S8 -115°; C6-C7-S8-H16 -65°	0.046
5	C5-C6-C7-S8 -113°; C6-C7-S8-H16 -66°	0.047

### N/C=C/C(=O)CC(N)=O

conformer	shape	energy above the lowest (eV)
1	H10-N1-C2-C3 172°; C2-C3-C4-O5 0°; C3-C4-C6-C7 -134°; C4-C6-C7-N8 -46°; C6-C7-N8-H16 19°; hydrogen bond N8-H···O5 1.99 Å	0.000
2	H10-N1-C2-C3 176°; C2-C3-C4-O5 2°; C3-C4-C6-C7 -145°; C4-C6-C7-N8 -37°; C6-C7-N8-H16 175°; hydrogen bond N8-H···O5 1.95 Å	0.002
3	H10-N1-C2-C3 -163°; C2-C3-C4-O5 -169°; C3-C4-C6-C7 -84°; C4-C6-C7-N8 -66°; C6-C7-N8-H16 170°	0.006